Computed enthalpies of isomers (gas phase, 298.15 K):

C8H15NO3Si (±2 kJ/mol)

| isomer | relative enthalpy (kJ/mol) |
| --- | --- |
| C[Si](C)(C)/C=N\OC(=O)C[C@@H]1CO1 | 122 |
| CC(=O)CC(=O)O/N=C/[Si](C)(C)C | 0 |
| C[Si](C)(C)[C@@H]1CC[C@H]([N+](=O)[O-])C1=O | 98 |

C12H20N4O4 (±1.3 kJ/mol)

| isomer | relative enthalpy (kJ/mol) |
| --- | --- |
| C[C@@H]1C[C@@H](N[C@@H](NO)c2ccon2)C[C@@H]1/C=N/OCO | 18 |
| C[C@@H]1C[C@H](N[C@@H](NO)c2ccon2)C[C@H]1/C=N/OCO | 14 |
| C[C@@H]1C[C@@H](N[C@H](NO)c2ccon2)C[C@H]1/C=N/OCO | 0 |
| C[C@@H]1C[C@H](N[C@@H](NO)c2ccon2)C[C@H]1/C=N\OCO | 3 |

C7H12N2O (±0.8 kJ/mol)

| isomer | relative enthalpy (kJ/mol) |
| --- | --- |
| C=CCC/N=C\NC(C)=O | 14 |
| C=CCC/N=C/NC(C)=O | 0 |

C9H15N3O2 (±1 kJ/mol)

| isomer | relative enthalpy (kJ/mol) |
| --- | --- |
| C=C[C@@H](N)c1nc([C@@H](N)OCC)co1 | 2 |
| C=C[C@@H](N)c1nc([C@H](N)OCC)co1 | 0 |